Conformers, calculated (gas phase, atoms numbered as in the SMILES, hydrogens last, ±0.1 kcal/mol)

**N#CCc1ccnc(O)c1**

{"conformer": "1", "shape": "C2-C3-C4-C5 -8°; N7-C8-O9-H15 0°", "energy_above_the_lowest_kcal_per_mol": 0.00}
{"conformer": "2", "shape": "C2-C3-C4-C5 -101°; N7-C8-O9-H15 179°", "energy_above_the_lowest_kcal_per_mol": 5.89}

**Nc1ccc(-c2ccnc(O)c2)cc1**

{"conformer": "1", "shape": "H15-N1-C2-C3 -158°; C4-C5-C6-C7 -144°; N9-C10-O11-H21 0°", "energy_above_the_lowest_kcal_per_mol": 0.00}
{"conformer": "2", "shape": "H15-N1-C2-C3 26°; C4-C5-C6-C7 -35°; N9-C10-O11-H21 180°", "energy_above_the_lowest_kcal_per_mol": 4.99}

**O=Cc1ccnc(O)c1**

{"conformer": "1", "shape": "O1-C2-C3-C4 0°; N6-C7-O8-H13 0°", "energy_above_the_lowest_kcal_per_mol": 0.00}
{"conformer": "2", "shape": "O1-C2-C3-C4 -180°; N6-C7-O8-H13 -180°", "energy_above_the_lowest_kcal_per_mol": 4.72}

**OCCc1ccnc(O)c1**

{"conformer": "1", "shape": "H11-O1-C2-C3 61°; O1-C2-C3-C4 -64°; C2-C3-C4-C5 -81°; N7-C8-O9-H18 0°", "energy_above_the_lowest_kcal_per_mol": 0.00}
{"conformer": "2", "shape": "H11-O1-C2-C3 -180°; O1-C2-C3-C4 -178°; C2-C3-C4-C5 93°; N7-C8-O9-H18 0°", "energy_above_the_lowest_kcal_per_mol": 1.00}
{"conformer": "3", "shape": "H11-O1-C2-C3 66°; O1-C2-C3-C4 178°; C2-C3-C4-C5 -86°; N7-C8-O9-H18 0°", "energy_above_the_lowest_kcal_per_mol": 1.13}
{"conformer": "4", "shape": "H11-O1-C2-C3 -173°; O1-C2-C3-C4 70°; C2-C3-C4-C5 -74°; N7-C8-O9-H18 0°", "energy_above_the_lowest_kcal_per_mol": 1.15}
{"conformer": "5", "shape": "H11-O1-C2-C3 -67°; O1-C2-C3-C4 -178°; C2-C3-C4-C5 -91°; N7-C8-O9-H18 0°", "energy_above_the_lowest_kcal_per_mol": 1.21}